Bond lengths and angles, calculated (isolated molecules, atoms numbered as in the SMILES, hydrogens last)

C#Cc1cc(/C=N/O[C@H](O)c2ccccc2)ns1

bond: length (Å)
C1#C2: 1.207
C2-C3: 1.416
C3:C4: 1.372
C4:C5: 1.419
C5-C6: 1.458
C6=N7: 1.278
N7-O8: 1.389
O8-C9: 1.432
C9-O10: 1.389
C9-C11: 1.499
C11:C12: 1.392
C12:C13: 1.389
C13:C14: 1.391
C14:C15: 1.390
C15:C16: 1.391
C5:N17: 1.325
N17:S18: 1.635
S18:C3: 1.717
C16:C11: 1.391

angle: value (degrees)
C1-C2-C3: 178.8
C2-C3-C4: 128.8
C2-C3-S18: 122.7
C4-C3-S18: 108.5
C3-C4-C5: 110.2
C4-C5-C6: 126.0
C4-C5-N17: 116.2
C6-C5-N17: 117.9
C5-C6-N7: 119.3
C6-N7-O8: 110.9
N7-O8-C9: 107.5
O8-C9-O10: 111.0
O8-C9-C11: 106.2
O10-C9-C11: 110.4

C#Cc1cc(/C=N/c2c[nH]cc2C#N)ccc1C(C)(C)C

bond: length (Å)
C1#C2: 1.208
C2-C3: 1.435
C3:C4: 1.395
C4:C5: 1.393
C5-C6: 1.462
C6=N7: 1.280
N7-C8: 1.391
C8:C9: 1.375
C9:N10: 1.368
N10:C11: 1.358
C11:C12: 1.378
C12-C13: 1.419
C13#N14: 1.160
C5:C15: 1.390
C15:C16: 1.390
C16:C17: 1.395
C17-C18: 1.529
C18-C19: 1.529
C18-C20: 1.534
C18-C21: 1.534
C17:C3: 1.418
C12:C8: 1.443

angle: value (degrees)
C1-C2-C3: 175.3
C2-C3-C4: 115.4
C2-C3-C17: 123.9
C4-C3-C17: 120.7
C3-C4-C5: 121.3
C4-C5-C6: 122.0
C4-C5-C15: 118.4
C6-C5-C15: 119.6
C5-C6-N7: 121.6
C6-N7-C8: 120.2
N7-C8-C9: 121.3
N7-C8-C12: 132.5
C9-C8-C12: 106.2
C8-C9-N10: 108.4

C#Cc1cc(C=O)c(CC[C@H](C)c2ncns2)c2c[nH]nc12

bond: length (Å)
C1#C2: 1.207
C2-C3: 1.425
C3:C4: 1.373
C4:C5: 1.428
C5-C6: 1.475
C6=O7: 1.213
C5:C8: 1.390
C8-C9: 1.503
C9-C10: 1.535
C10-C11: 1.529
C11-C12: 1.532
C11-C13: 1.498
C13:N14: 1.312
N14:C15: 1.364
C15:N16: 1.314
N16:S17: 1.650
C8:C18: 1.416
C18:C19: 1.397
C19:N20: 1.340
N20:N21: 1.344
N21:C22: 1.339
C22:C3: 1.423
S17:C13: 1.715
C22:C18: 1.427

angle: value (degrees)
C1-C2-C3: 179.8
C2-C3-C4: 122.2
C2-C3-C22: 121.7
C4-C3-C22: 116.1
C3-C4-C5: 123.5
C4-C5-C6: 114.9
C4-C5-C8: 121.6
C6-C5-C8: 123.5
C5-C6-O7: 126.6
C5-C8-C9: 125.2
C5-C8-C18: 115.6
C9-C8-C18: 119.2
C8-C9-C10: 113.8
C9-C10-C11: 115.9

C#Cc1cc(CC(=O)O)ncc1O

bond: length (Å)
C1#C2: 1.208
C2-C3: 1.426
C3:C4: 1.396
C4:C5: 1.386
C5-C6: 1.504
C6-C7: 1.525
C7=O8: 1.200
C7-O9: 1.336
C5:N10: 1.342
N10:C11: 1.329
C11:C12: 1.392
C12-O13: 1.349
C12:C3: 1.398

angle: value (degrees)
C1-C2-C3: 175.5
C2-C3-C4: 122.9
C2-C3-C12: 118.8
C4-C3-C12: 118.3
C3-C4-C5: 119.5
C4-C5-C6: 121.6
C4-C5-N10: 121.6
C6-C5-N10: 116.8
C5-C6-C7: 115.9
C6-C7-O8: 121.9
C6-C7-O9: 116.1
O8-C7-O9: 122.0
C5-N10-C11: 119.5
N10-C11-C12: 122.6

C#Cc1cc(C[C@H](Br)[C@@]2(O)CCNCN2)cc(C(F)F)c1C

bond: length (Å)
C1#C2: 1.207
C2-C3: 1.432
C3:C4: 1.398
C4:C5: 1.389
C5-C6: 1.506
C6-C7: 1.531
C7-Br8: 1.965
C7-C9: 1.545
C9-O10: 1.409
C9-C11: 1.527
C11-C12: 1.527
C12-N13: 1.461
N13-C14: 1.442
C14-N15: 1.468
C5:C16: 1.393
C16:C17: 1.391
C17-C18: 1.502
C18-F19: 1.363
C18-F20: 1.355
C17:C21: 1.400
C21-C22: 1.502
C21:C3: 1.405
N15-C9: 1.462

angle: value (degrees)
C1-C2-C3: 178.8
C2-C3-C4: 118.6
C2-C3-C21: 120.8
C4-C3-C21: 120.6
C3-C4-C5: 121.2
C4-C5-C6: 120.7
C4-C5-C16: 118.3
C6-C5-C16: 121.0
C5-C6-C7: 114.1
C6-C7-Br8: 105.9
C6-C7-C9: 115.5
Br8-C7-C9: 112.3
C7-C9-O10: 105.6
C7-C9-C11: 113.9

C#Cc1cc(C[C@H](CC2CCCC2)OC)ccc1F

bond: length (Å)
C1#C2: 1.206
C2-C3: 1.427
C3:C4: 1.400
C4:C5: 1.390
C5-C6: 1.503
C6-C7: 1.533
C7-C8: 1.517
C8-C9: 1.519
C9-C10: 1.527
C10-C11: 1.530
C11-C12: 1.548
C12-C13: 1.542
C7-O14: 1.419
O14-C15: 1.408
C5:C16: 1.397
C16:C17: 1.389
C17:C18: 1.382
C18-F19: 1.338
C18:C3: 1.392
C13-C9: 1.531

angle: value (degrees)
C1-C2-C3: 179.3
C2-C3-C4: 121.3
C2-C3-C18: 120.9
C4-C3-C18: 117.7
C3-C4-C5: 121.7
C4-C5-C6: 121.2
C4-C5-C16: 118.4
C6-C5-C16: 120.3
C5-C6-C7: 112.4
C6-C7-C8: 112.1
C6-C7-O14: 110.5
C8-C7-O14: 107.4
C7-C8-C9: 113.8
C8-C9-C10: 113.8